**Bond dissociation enthalpies, calculated (gas phase, 298.15 K, ±0.02 eV)**

FC(F)(F)OC1C=CC2=CC=CC21

| bond | radicals formed | bond dissociation enthalpy (eV) |
| --- | --- | --- |
| C-F | [F] + F[C](F)OC1C=CC2=CC=CC21 | 5.554 |
| C-H | FC(F)(F)OC1C=CC2=CC=[C]C21 + [H] | 5.046 |
| C-H | FC(F)(F)OC1[C]=CC2=CC=CC21 + [H] | 5.029 |
| C-H | FC(F)(F)OC1C=CC2=[C]C=CC21 + [H] | 5.019 |
| C-H | FC(F)(F)OC1C=[C]C2=CC=CC21 + [H] | 4.990 |
| C-H | FC(F)(F)OC1C=CC2=C[C]=CC21 + [H] | 4.989 |
| C-O | F[C](F)F + [O]C1C=CC2=CC=CC21 | 4.557 |
| C-H | FC(F)(F)O[C]1C=CC2=CC=CC12 + [H] | 3.578 |
| C-O | [O]C(F)(F)F + [CH]1C=CC2=CC=CC12 | 3.499 |
| C-H | FC(F)(F)OC1C=CC2=CC=C[C]21 + [H] | 3.320 |

FC(F)(F)c1ccc(C2C=CC3=CC=CC32)cc1

| bond | radicals formed | bond dissociation enthalpy (eV) |
| --- | --- | --- |
| C-F | [F] + F[C](F)c1ccc(C2C=CC3=CC=CC32)cc1 | 5.176 |
| C-H | FC(F)(F)c1ccc(C2C=CC3=CC=[C]C32)cc1 + [H] | 5.019 |
| C-H | FC(F)(F)c1ccc(C2C=CC3=[C]C=CC32)cc1 + [H] | 5.012 |
| C-H | FC(F)(F)c1ccc(C2C=CC3=C[C]=CC32)cc1 + [H] | 4.975 |
| C-H | FC(F)(F)c1ccc(C2C=[C]C3=CC=CC32)cc1 + [H] | 4.972 |
| C-H | FC(F)(F)c1ccc(C2[C]=CC3=CC=CC32)cc1 + [H] | 4.959 |
| C-H | FC(F)(F)c1[c]cc(C2C=CC3=CC=CC32)cc1 + [H] | 4.941 |
| C-H | FC(F)(F)c1c[c]c(C2C=CC3=CC=CC32)cc1 + [H] | 4.917 |
| C-C | F[C](F)F + [c]1ccc(C2C=CC3=CC=CC32)cc1 | 4.810 |
| C-C | FC(F)(F)c1cc[c]cc1 + [CH]1C=CC2=CC=CC12 | 3.668 |
| C-H | FC(F)(F)c1ccc([C]2C=CC3=CC=CC23)cc1 + [H] | 3.224 |
| C-H | FC(F)(F)c1ccc(C2C=CC3=CC=C[C]32)cc1 + [H] | 3.197 |

FC(F)C1C=CC2=CC=CC21

| bond | radicals formed | bond dissociation enthalpy (eV) |
| --- | --- | --- |
| C-F | [F] + F[CH]C1C=CC2=CC=CC21 | 5.268 |
| C-H | FC(F)C1C=CC2=CC=[C]C21 + [H] | 5.041 |
| C-H | FC(F)C1C=CC2=[C]C=CC21 + [H] | 5.012 |
| C-H | FC(F)C1[C]=CC2=CC=CC21 + [H] | 4.991 |
| C-H | FC(F)C1C=CC2=C[C]=CC21 + [H] | 4.986 |
| C-H | FC(F)C1C=[C]C2=CC=CC21 + [H] | 4.984 |
| C-H | F[C](F)C1C=CC2=CC=CC21 + [H] | 4.410 |
| C-H | FC(F)[C]1C=CC2=CC=CC12 + [H] | 3.560 |
| C-C | F[CH]F + [CH]1C=CC2=CC=CC12 | 3.314 |
| C-H | FC(F)C1C=CC2=CC=C[C]21 + [H] | 3.189 |